# Computed conformers (gas phase, atoms numbered as in the SMILES, hydrogens last, from a machine-learned potential, ±0.4 kJ/mol)

## C=C/C=C(/C(=O)C#CC)C1CCC1

conformer: shape | relative energy (kJ/mol)
1: C1-C2-C3-C4 -179°; C3-C4-C5-O6 179°; C3-C4-C10-C11 126° | 0.00
2: C1-C2-C3-C4 -180°; C3-C4-C5-O6 -180°; C3-C4-C10-C11 54° | 4.21
3: C1-C2-C3-C4 -179°; C3-C4-C5-O6 180°; C3-C4-C10-C11 -55° | 4.26
4: C1-C2-C3-C4 180°; C3-C4-C5-O6 25°; C3-C4-C10-C11 -28° | 10.89
5: C1-C2-C3-C4 -180°; C3-C4-C5-O6 -17°; C3-C4-C10-C11 -115° | 13.18

## C=C/C=C(\C(=O)C#CC)C1CCC1

1: C1-C2-C3-C4 179°; C3-C4-C5-O6 27°; C3-C4-C10-C11 -15° | 0.00
2: C1-C2-C3-C4 -180°; C3-C4-C5-O6 -156°; C3-C4-C10-C11 -15° | 1.90
3: C1-C2-C3-C4 -180°; C3-C4-C5-O6 -25°; C3-C4-C10-C11 -90° | 6.31
4: C1-C2-C3-C4 -180°; C3-C4-C5-O6 143°; C3-C4-C10-C11 -110° | 6.79
5: C1-C2-C3-C4 180°; C3-C4-C5-O6 -154°; C3-C4-C10-C11 -51° | 8.27

## NCCC(O)(O)c1ccccc1

1: H13-N1-C2-C3 -168°; N1-C2-C3-C4 64°; C2-C3-C4-O5 58°; C3-C4-O5-H19 -174°; C3-C4-O6-H20 38°; hydrogen bond O6-H···N1 1.88 Å | 0.00
2: H13-N1-C2-C3 -146°; N1-C2-C3-C4 -44°; C2-C3-C4-O5 73°; C3-C4-O5-H19 -41°; C3-C4-O6-H20 -179°; hydrogen bond O5-H···N1 1.92 Å | 6.37
3: H13-N1-C2-C3 168°; N1-C2-C3-C4 -67°; C2-C3-C4-O5 59°; C3-C4-O5-H19 -26°; C3-C4-O6-H20 -174°; hydrogen bond O5-H···N1 1.87 Å | 9.18
4: H13-N1-C2-C3 -169°; N1-C2-C3-C4 71°; C2-C3-C4-O5 -52°; C3-C4-O5-H19 12°; C3-C4-O6-H20 174°; hydrogen bond O5-H···N1 1.87 Å | 9.35
5: H13-N1-C2-C3 -170°; N1-C2-C3-C4 -38°; C2-C3-C4-O5 -32°; C3-C4-O5-H19 56°; C3-C4-O6-H20 -176°; hydrogen bond O5-H···N1 1.95 Å | 11.80

## COC(=O)c1ccc(Cl)c(C#N)c1

1: C1-O2-C3-O4 0°; O2-C3-C5-C6 -180° | 0.00
2: C1-O2-C3-O4 0°; O2-C3-C5-C6 0° | 1.05

## O=C(Cc1ccc(Cl)cc1)[C@H](O)[SiH3]

1: O1-C2-C3-C4 81°; C2-C3-C4-C5 -53°; O1-C2-C11-O12 4°; C2-C11-O12-H21 -1°; hydrogen bond O12-H···O1 1.98 Å | 0.00
2: O1-C2-C3-C4 78°; C2-C3-C4-C5 123°; O1-C2-C11-O12 4°; C2-C11-O12-H21 0°; hydrogen bond O12-H···O1 1.99 Å | 0.10
3: O1-C2-C3-C4 -127°; C2-C3-C4-C5 -114°; O1-C2-C11-O12 6°; C2-C11-O12-H21 -4°; hydrogen bond O12-H···O1 1.99 Å | 1.38
4: O1-C2-C3-C4 -94°; C2-C3-C4-C5 69°; O1-C2-C11-O12 8°; C2-C11-O12-H21 -4°; hydrogen bond O12-H···O1 2.01 Å | 1.55

## C=Cc1oc(C2CC2)cc1N(C)C

1: C1-C2-C3-O4 -4°; O4-C5-C6-C7 161°; C9-C10-N11-C12 -21° | 0.00
2: C1-C2-C3-O4 -5°; O4-C5-C6-C7 -155°; C9-C10-N11-C12 107° | 0.16
3: C1-C2-C3-O4 172°; O4-C5-C6-C7 -92°; C9-C10-N11-C12 108° | 2.27
4: C1-C2-C3-O4 0°; O4-C5-C6-C7 -165°; C9-C10-N11-C12 -54° | 2.84
5: C1-C2-C3-O4 -170°; O4-C5-C6-C7 -141°; C9-C10-N11-C12 -111° | 4.82